Calculated geometry (isolated molecules, Å, at the energy minimum)

27
C11H16
C 0.9174 -0.8067 -1.6097
H -2.7803 1.8667 0.2797
H 0.0698 2.6577 2.5449
C -0.0317 -1.9021 -1.9696
H -1.4509 2.9612 -0.1121
H -2.4120 -0.0469 1.9133
C 1.2684 -2.2497 -1.2790
C -0.8778 1.3019 1.1678
H -1.4179 -0.1231 -0.4088
H 1.1916 -2.5161 -0.2343
H 3.9475 -3.9321 -3.2067
H 1.5209 0.6400 -0.0974
H 1.0897 1.2930 2.0889
H 1.4974 -0.4030 -2.4294
H -0.8287 -0.2725 2.6639
H -0.1147 -2.1737 -3.0101
H -0.9324 -2.0152 -1.3864
C 0.6489 0.1363 -0.4991
C 2.3084 -2.9113 -2.0175
C -1.8846 2.3464 0.6766
C -1.5260 0.4726 2.2809
H -2.1853 2.9995 1.4971
H -1.8302 1.1169 3.1073
C 0.3554 2.0080 1.7171
C -0.5551 0.3805 0.0205
C 3.1807 -3.4523 -2.6519
H 0.8316 2.6240 0.9539

Structure: C#C[C@@H]1C[C@H]1/C=C/C(C)(C)C

22
C10H12
C -1.6256 -2.6709 0.8647
C 1.5975 1.2975 -1.6017
H -0.9700 -3.0028 1.6558
H 1.6695 0.9988 -2.6373
C -1.4746 -1.2383 0.4108
C 2.8361 1.2502 -0.8735
H -0.3345 -0.5867 2.1368
C 0.2879 0.9371 -0.9054
H -1.6424 -1.0603 -0.6408
C -0.4616 -0.4008 1.0748
C 0.3054 0.5396 0.5123
H 0.8333 3.0358 -0.4717
C 3.8727 1.2105 -0.2577
H -3.6291 -1.7291 0.6880
H 4.7864 1.1759 0.2811
H -0.4160 0.4223 -1.5418
C 0.5827 2.3632 -1.2784
C -2.6842 -1.6685 1.2055
H 1.0186 1.0623 1.1383
H -1.8484 -3.4131 0.1141
H -2.7436 -1.3244 2.2272
H 0.0399 2.8018 -2.1012

Structure: C#C[C@@H]1C[C@@H]1/C=C\C1CC1

22
C10H12
H 0.2762 1.0617 -2.1471
C -1.4552 -1.1309 -0.0985
H -2.2742 -3.1945 0.0349
C -2.4202 -2.2394 -0.4449
C 3.1231 1.8620 0.5261
H 5.3482 2.1880 0.8168
H 2.0411 -0.3245 -0.5619
C -1.0549 -0.2023 -1.1671
H 1.1317 2.5230 0.1132
H 1.6209 0.0243 1.8566
H -0.7022 -1.3707 0.6360
H -2.7632 -2.2888 -1.4676
C 0.1158 0.4360 -1.2766
H -3.0544 -1.2618 1.4450
C 1.0149 0.5792 1.1570
H -3.5383 -0.3633 -0.0639
C 1.2388 0.3572 -0.3081
H -1.7952 -0.0421 -1.9455
C 4.3073 2.0323 0.6815
C 1.7147 1.6416 0.3419
H 0.0092 0.8035 1.4788
C -2.8841 -1.0905 0.3935

Structure: C#C[C@@H]1C[C@H]1/C=C\C1CC1

20
C9H10O
C 0.5641 0.2986 -0.7806
C 1.5322 -1.8370 -1.8273
H 2.7143 0.0676 -0.3083
H -1.1189 -0.8178 2.0394
H -2.2280 1.1321 3.2335
C -0.8958 -0.1620 1.2066
C 0.1272 -0.4645 0.4001
O -3.1716 0.7604 1.3695
H -2.6998 2.6260 2.2709
H 1.9353 -4.0633 -1.6803
C 2.0349 0.5188 -1.0154
C -2.4266 1.5786 2.2668
H 2.3500 1.4642 -1.4285
H 0.7043 -1.3553 0.6186
H -1.6328 1.6633 0.2351
C 1.2815 -0.4239 -1.9155
C -1.7839 1.0047 1.0808
C 1.7466 -3.0209 -1.7458
H 1.0520 -0.0649 -2.9080
H -0.0848 1.0952 -1.1117

Structure: C#C[C@@H]1C[C@@H]1/C=C\[C@@H]1CO1